Calculated enthalpies of isomers (gas phase, 298.15 K, machine-learned potential, ±1.1 kJ/mol):

C13H21N3O

isomer: relative enthalpy (kJ/mol)
CC(C)(C)[C@H]1CCC[C@@H](/C=C/c2nnon2)C1: 0
CC(C)(C)[C@H]1CCC[C@@H](/C=C\c2nnon2)C1: 6
CC(C)(C)[C@H]1CCC[C@H](/C=C/c2nnon2)C1: 7
CC(C)(C)[C@H]1CCC[C@H](/C=C\c2nnon2)C1: 13

C13H20N2O

CC(C)c1noc2c1NC[C@H]1CCCC[C@H]21: 0
CC(C)c1noc2c1NC[C@H]1CCCC[C@@H]21: 4

C8H11BrS

CC[C@H](Br)Cc1cccs1: 0
CC(C)(C)c1ccc(Br)s1: 12
C=C[C@H](Br)S/C=C/C(=C)C: 161
C=C[C@H](S/C=C\Br)C1CC1: 213